Isomers, computed (isolated molecules, 298.15 K, machine-learned potential, ±2 kJ/mol):

**C6H12O3**

isomer: enthalpy above the lowest of these (kJ/mol)
CC(=O)CCC(C)(O)O: 0.0
CCC[C@H](O)C(=O)OC: 27.2
CC(=O)C[C@H](O)CCO: 49.6
CC(C)CC(O)(O)C=O: 51.7
C=CCC(O)(O)CCO: 87.9
C=C(C)C(O)(O)COC: 131.3
COCC[C@H](O)[C@@H]1CO1: 222.4
COC[C@H](O)C[C@H]1CO1: 222.7

**C10H16N2O4S**

CO[C@H]1CC[C@@](C#N)(C(C)=O)[C@H](S(N)(=O)=O)C1: 0.0
CO[C@H]1NCCC[C@@H]1S(=O)(=O)c1occc1N: 103.2
CCO[C@H]1CCCc2nnoc2[C@@H]1S(C)(=O)=O: 170.3
O=CN1[C@H](S)C[C@]2([N+](=O)[O-])CCCCCO[C@H]12: 211.8